Computed conformers (gas phase, atoms numbered as in the SMILES, hydrogens last, ±0.4 kJ/mol)

**C=C/C=C/C#N**

conformer: shape, energy above the lowest (kJ/mol)
- 1: C1-C2-C3-C4 180°, 0.0
- 2: C1-C2-C3-C4 -32°, 12.7

**C=C/C=C\C#N**

- 1: C1-C2-C3-C4 180°, 0.0
- 2: C1-C2-C3-C4 -24°, 14.5

**C=C/C=C\C(=O)OC**

- 1: C1-C2-C3-C4 -180°; C3-C4-C5-O6 0°; C4-C5-O7-C8 -179°, 0.0
- 2: C1-C2-C3-C4 -179°; C3-C4-C5-O6 179°; C4-C5-O7-C8 -180°, 6.7
- 3: C1-C2-C3-C4 -10°; C3-C4-C5-O6 6°; C4-C5-O7-C8 -180°, 24.4
- 4: C1-C2-C3-C4 -42°; C3-C4-C5-O6 130°; C4-C5-O7-C8 178°, 29.1

**C=C/C=C/C(C)(C)C**

- 1: C1-C2-C3-C4 -180°; C3-C4-C5-C6 121°, 0.0
- 2: C1-C2-C3-C4 36°; C3-C4-C5-C6 -118°, 12.7